Bond dissociation enthalpy by substituent, computed (isolated molecules, 298.15 K, ±2 kJ/mol):

| substituent | molecule | product | bond dissociation enthalpy (kJ/mol) |
| --- | --- | --- | --- |
| H | NC1C=C1 | N[C]1C=C1 + [H] | 407 |
| 4-(trifluoromethyl)phenyl | NC1C=C1c1ccc(C(F)(F)F)cc1 | N[C]1C=C1c1ccc(C(F)(F)F)cc1 + [H] | 403 |
| propynyl | CC#CC1=CC1N | CC#CC1=C[C]1N + [H] | 415 |
| cyclobutyl | NC1C=C1C1CCC1 | N[C]1C=C1C1CCC1 + [H] | 417 |
| methylsulfonyl | CS(=O)(=O)C1=CC1N | CS(=O)(=O)C1=C[C]1N + [H] | 341 |

| substituent | molecule | product | bond dissociation enthalpy (kJ/mol) |
| --- | --- | --- | --- |
| hydroxymethyl | CC(=O)CCC(=O)C(=O)CCO | CC(=O)CCC(=O)[C]=O + [CH2]CO | 363 |
| acetyl | CC(=O)CCC(=O)C(=O)CC(C)=O | CC(=O)CCC(=O)[C]=O + [CH2]C(C)=O | 325 |
| trimethylsilyl | CC(=O)CCC(=O)C(=O)C[Si](C)(C)C | CC(=O)CCC(=O)[C]=O + [CH2][Si](C)(C)C | 366 |
| 4-pyridyl | CC(=O)CCC(=O)C(=O)Cc1ccncc1 | CC(=O)CCC(=O)[C]=O + [CH2]c1ccncc1 | 305 |
| methyl | CCC(=O)C(=O)CCC(C)=O | [CH2]C + CC(=O)CCC(=O)[C]=O | 354 |

| substituent | molecule | product | bond dissociation enthalpy (kJ/mol) |
| --- | --- | --- | --- |
| 4-aminophenyl | Cc1ccc(NC(=O)Nc2ccc(N)cc2)cc1 | Cc1ccc(N[C]=O)cc1 + [NH]c1ccc(N)cc1 | 325 |
| chloro | Cc1ccc(NC(=O)NCl)cc1 | Cc1ccc(N[C]=O)cc1 + [NH]Cl | 337 |
| aminomethyl | Cc1ccc(NC(=O)NCN)cc1 | Cc1ccc(N[C]=O)cc1 + [NH]CN | 394 |
| ethynyl | C#CNC(=O)Nc1ccc(C)cc1 | C#C[NH] + Cc1ccc(N[C]=O)cc1 | 328 |
| phenyl | Cc1ccc(NC(=O)Nc2ccccc2)cc1 | Cc1ccc(N[C]=O)cc1 + [NH]c1ccccc1 | 337 |